Enthalpies of homolysis of NCc1ccc(F)nc1 (calculated, isolated molecules, 298.15 K, from a machine-learned potential, ±2 kJ/mol):

| bond | radicals formed | enthalpy of homolysis (kJ/mol) |
| --- | --- | --- |
| C-F | NCc1cc[c]nc1 + fluorine atom ([F]) | 529.1 |
| C-H | NCc1c[c]c(F)nc1 + hydrogen atom ([H]) | 479.8 |
| C-H | NCc1[c]cc(F)nc1 + hydrogen atom ([H]) | 473.6 |
| C-H | NCc1[c]nc(F)cc1 + hydrogen atom ([H]) | 453.7 |
| N-H | [NH]Cc1ccc(F)nc1 + hydrogen atom ([H]) | 420.2 |
| C-C | [CH2]N + Fc1cc[c]cn1 | 408.2 |
| C-H | N[CH]c1ccc(F)nc1 + hydrogen atom ([H]) | 340.5 |
| C-N | amino radical ([NH2]) + [CH2]c1ccc(F)nc1 | 310.6 |